Distorted molecules: calculated positions (Å) and forces (eV/Å, ±0.009); atoms in the order of the SMILES, hydrogens last

**CS[C@H](O)/C=C\P(C)C**

Energy above the relaxed shape: 1.282 eV

C1: at (2.331, -0.514, -2.928); force (1.534, 0.762, 0.672)
S2: at (1.005, 0.414, -2.122); force (0.272, -0.500, 0.663)
C3: at (1.710, 0.403, -0.368); force (1.581, 5.381, -1.972)
O4: at (1.978, -0.748, 0.161); force (0.380, -3.298, 1.262)
C5: at (0.770, 1.378, 0.417); force (6.447, 1.205, -3.313)
C6: at (-0.302, 1.044, 0.963); force (-6.343, -1.314, 3.200)
P7: at (-1.091, -0.682, 0.999); force (1.748, 1.014, -1.200)
C8: at (-1.857, -0.621, 2.597); force (0.393, 3.640, 0.205)
C9: at (-2.507, -0.327, -0.079); force (0.863, 1.059, -2.600)
H10: at (3.275, 0.096, -2.999); force (-0.918, -0.413, 0.249)
H11: at (2.594, -1.448, -2.413); force (-0.434, 0.286, -0.165)
H12: at (2.035, -0.685, -3.935); force (-0.392, -0.388, -0.732)
H13: at (2.784, 0.910, -0.531); force (-2.350, -0.688, 0.417)
H14: at (1.148, -1.177, 0.388); force (-0.364, -0.496, 0.200)
H15: at (1.175, 2.410, 0.424); force (-0.535, -0.646, -0.003)
H16: at (-0.915, 1.857, 1.458); force (0.553, -1.005, -0.401)
H17: at (-1.157, -0.666, 3.392); force (0.881, -0.183, 0.606)
H18: at (-2.445, -1.441, 2.639); force (-2.290, -2.446, 0.453)
H19: at (-2.415, 0.348, 2.748); force (0.176, -1.088, -0.210)
H20: at (-2.985, 0.580, 0.269); force (-0.295, 0.194, 0.030)
H21: at (-2.153, -0.110, -1.209); force (-0.618, -0.637, 2.618)
H22: at (-3.219, -1.130, -0.101); force (-0.289, -0.439, 0.022)

**O/N=C(\CCCl)[C@H]1CO1**

Energy above the relaxed shape: 5.728 eV

O1: at (-2.183, 0.045, -1.220); force (-7.684, -2.095, -3.263)
N2: at (-1.556, 1.023, -0.781); force (10.665, 3.147, 4.798)
C3: at (-0.244, 0.524, -0.402); force (-4.854, 8.976, 0.199)
C4: at (0.071, -0.735, -0.650); force (1.695, -8.978, -3.964)
C5: at (-0.632, -1.860, 0.143); force (15.950, -3.386, 1.533)
Cl6: at (-0.140, -1.626, 2.006); force (-0.818, -0.437, -1.878)
C7: at (0.776, 1.471, 0.204); force (-9.817, 6.129, -5.064)
C8: at (1.696, 1.078, 1.030); force (6.126, 3.794, 6.037)
O9: at (2.062, 1.474, -0.268); force (1.238, -0.525, -1.756)
H10: at (-3.033, 0.621, -1.383); force (1.356, -2.967, -0.251)
H11: at (1.121, -0.991, -0.607); force (0.500, 0.573, 0.250)
H12: at (-0.138, -1.094, -1.823); force (0.067, 1.086, 2.564)
H13: at (-0.139, -2.959, -0.194); force (-1.792, 3.113, 1.097)
H14: at (-1.488, -1.729, 0.045); force (-13.893, 1.091, -0.764)
H15: at (0.263, 2.645, 0.283); force (1.385, -3.436, -0.046)
H16: at (2.121, 1.840, 1.774); force (-0.876, -1.456, -0.658)
H17: at (1.819, 0.133, 1.251); force (0.749, -4.631, 1.164)

**CC/C=C\[C@H](O)OC(C)=O**

Energy above the relaxed shape: 10.926 eV

C1: at (-2.523, -0.771, 2.528); force (5.758, -15.003, -10.390)
C2: at (-2.169, -0.217, 1.140); force (4.537, 2.926, 4.334)
C3: at (-1.139, 0.938, 1.386); force (5.996, 2.625, -1.030)
C4: at (0.410, 1.136, 0.872); force (-11.116, -7.438, 3.132)
C5: at (0.983, -0.010, 0.068); force (1.308, 2.970, 9.848)
O6: at (2.404, -0.022, 0.608); force (-1.961, -1.080, -0.010)
O7: at (1.023, 0.673, -0.953); force (1.809, -0.377, -11.996)
C8: at (1.722, -0.389, -1.991); force (-3.975, 17.222, -6.732)
C9: at (1.899, 0.241, -3.419); force (-13.623, -8.621, 2.464)
O10: at (2.029, -1.376, -1.763); force (4.010, -15.463, 5.123)
H11: at (-2.787, -0.113, 2.968); force (-6.752, 14.208, 10.368)
H12: at (-1.627, -1.244, 3.141); force (-1.807, 0.619, -1.881)
H13: at (-3.314, -1.477, 2.142); force (0.522, 0.159, 1.894)
H14: at (-2.828, 0.304, 0.573); force (-2.958, 0.495, -1.504)
H15: at (-1.642, -0.949, 0.704); force (1.381, -2.542, -2.528)
H16: at (-1.423, 1.889, 1.992); force (-0.030, -1.844, -1.131)
H17: at (0.812, 1.992, 1.094); force (2.713, 4.334, 0.986)
H18: at (0.413, -0.905, 0.157); force (0.166, -1.133, -0.171)
H19: at (2.640, -0.823, 0.181); force (1.495, -1.189, -0.035)
H20: at (2.210, -0.390, -4.166); force (0.487, -2.494, -1.139)
H21: at (2.453, 0.909, -3.476); force (8.261, 11.771, -0.167)
H22: at (0.667, 0.500, -3.693); force (3.778, -0.145, 0.563)

**O=C[C@H](/C=C/S)c1ccccc1**

Energy above the relaxed shape: 0.409 eV

O1: at (-0.604, -2.873, -1.762); force (-0.419, 2.241, 0.476)
C2: at (-1.044, -1.764, -1.450); force (-0.422, -1.474, 0.034)
C3: at (-0.278, -0.435, -1.292); force (0.743, -1.720, -1.869)
C4: at (1.196, -0.695, -1.593); force (0.752, 2.234, 2.071)
C5: at (2.208, -0.093, -0.870); force (-2.015, -2.052, -2.115)
S6: at (3.887, -0.302, -1.139); force (0.936, 0.342, 0.364)
C7: at (-0.573, 0.164, 0.004); force (-0.714, 2.131, 1.776)
C8: at (-1.010, 1.534, 0.093); force (0.641, -1.959, 0.165)
C9: at (-1.257, 2.133, 1.306); force (0.245, -1.643, 1.365)
C10: at (-1.086, 1.367, 2.493); force (0.297, -0.602, -1.866)
C11: at (-0.660, 0.026, 2.435); force (-0.450, 1.755, -0.552)
C12: at (-0.410, -0.547, 1.201); force (0.314, -0.859, -0.674)
H13: at (-2.141, -1.649, -1.217); force (0.602, -0.115, -0.195)
H14: at (-0.712, 0.176, -2.111); force (0.185, -0.021, 0.345)
H15: at (1.394, -1.291, -2.442); force (0.290, -0.594, -0.718)
H16: at (1.993, 0.466, -0.012); force (-0.354, 0.857, 1.045)
H17: at (3.786, -1.082, -2.193); force (-0.033, -0.372, -0.511)
H18: at (-1.136, 2.085, -0.799); force (-0.107, 0.465, -0.896)
H19: at (-1.616, 3.128, 1.367); force (-0.153, 0.734, 0.014)
H20: at (-1.292, 1.796, 3.423); force (-0.250, 0.628, 1.236)
H21: at (-0.524, -0.506, 3.341); force (0.084, -0.505, 0.541)
H22: at (-0.063, -1.591, 1.157); force (-0.173, 0.528, -0.034)